**Conformers, calculated (isolated molecules, atoms numbered as in the SMILES, hydrogens last, from a machine-learned potential, ±0.1 kcal/mol)**

C#Cc1cc(N(N)C(F)F)nc(NS(=O)(=O)c2cnno2)n1:

conformer: shape, relative energy (kcal/mol)
- 1: C4-C5-N6-N7 6°; C5-N6-N7-H25 115°; C5-N6-C8-F9 133°; N11-C12-N13-S14 -1°; C12-N13-S14-O15 -46°, 0.00
- 2: C4-C5-N6-N7 5°; C5-N6-N7-H25 -128°; C5-N6-C8-F9 133°; N11-C12-N13-S14 176°; C12-N13-S14-O15 -53°, 0.26
- 3: C4-C5-N6-N7 7°; C5-N6-N7-H25 112°; C5-N6-C8-F9 137°; N11-C12-N13-S14 174°; C12-N13-S14-O15 -48°, 0.27
- 4: C4-C5-N6-N7 177°; C5-N6-N7-H25 58°; C5-N6-C8-F9 -59°; N11-C12-N13-S14 12°; C12-N13-S14-O15 175°, 1.67
- 5: C4-C5-N6-N7 -175°; C5-N6-N7-H25 -68°; C5-N6-C8-F9 -54°; N11-C12-N13-S14 -5°; C12-N13-S14-O15 -50°, 1.67

C#Cc1cc(N)nnc1O:

- 1: C4-C5-N6-H13 167°; N8-C9-O10-H15 0°, 0.00
- 2: C4-C5-N6-H13 37°; N8-C9-O10-H15 -180°, 3.04

15
C#Cc1cc(N)nnc1O conformer 1, 0.00 kcal/mol
C 3.0054 0.4093 1.5039
C 1.9004 0.2660 1.0429
C 0.5958 0.0974 0.4969
C 0.3476 0.1153 -0.8532
C -0.9799 -0.0647 -1.2864
N -1.2996 0.0044 -2.6329
N -1.9874 -0.2474 -0.4491
N -1.7516 -0.2465 0.8712
C -0.5347 -0.0884 1.3277
O -0.3567 -0.1051 2.6609
H 3.9753 0.5376 1.9164
H 1.1499 0.2712 -1.5598
H -2.2259 -0.3437 -2.8232
H -0.6056 -0.3683 -3.2578
H -1.2331 -0.2371 3.0424

15
C#Cc1cc(N)nnc1O conformer 2, 3.04 kcal/mol
C -1.8944 -2.5256 -0.9283
C -1.2235 -1.5808 -0.5882
C -0.5112 -0.4020 -0.2215
C 0.7234 -0.4185 0.3804
C 1.3107 0.8203 0.6825
N 2.5263 0.8920 1.3442
N 0.7193 1.9755 0.4115
N -0.4915 1.9965 -0.1570
C -1.0862 0.8692 -0.4670
O -2.2969 0.9912 -1.0459
H -2.4621 -3.3758 -1.2173
H 1.2165 -1.3503 0.6168
H 3.1913 0.1789 1.0992
H 2.9183 1.8199 1.3178
H -2.6401 0.1096 -1.2274

C#Cc1cc(/N=N/c2ccccc2)c(C#N)c(OC(F)(F)F)c1:

- 1: C4-C5-N6-N7 4°; N6-N7-C8-C9 0°; C14-C17-O18-C19 102°; C17-O18-C19-F20 -174°, 0.00
- 2: C4-C5-N6-N7 4°; N6-N7-C8-C9 1°; C14-C17-O18-C19 179°; C17-O18-C19-F20 -60°, 0.16
- 3: C4-C5-N6-N7 -11°; N6-N7-C8-C9 177°; C14-C17-O18-C19 -177°; C17-O18-C19-F20 59°, 0.21

C#Cc1cc(NC(=O)[C@H](OC)C(=O)O)cc(C(F)(F)F)c1:

- 1: C4-C5-N6-C7 175°; C5-N6-C7-O8 0°; N6-C7-C9-O10 168°; C7-C9-O10-C11 80°; C7-C9-C12-O13 -56°; hydrogen bond N6-H···O13 1.96 Å; hydrogen bond O14-H···O10 1.87 Å, 0.00
- 2: C4-C5-N6-C7 -1°; C5-N6-C7-O8 0°; N6-C7-C9-O10 167°; C7-C9-O10-C11 81°; C7-C9-C12-O13 -55°; hydrogen bond N6-H···O13 1.95 Å; hydrogen bond O14-H···O10 1.87 Å, 0.20
- 3: C4-C5-N6-C7 178°; C5-N6-C7-O8 0°; N6-C7-C9-O10 -18°; C7-C9-O10-C11 -79°; C7-C9-C12-O13 154°; hydrogen bond N6-H···O10 2.07 Å; hydrogen bond O14-H···O8 1.70 Å, 1.39
- 4: C4-C5-N6-C7 179°; C5-N6-C7-O8 2°; N6-C7-C9-O10 13°; C7-C9-O10-C11 173°; C7-C9-C12-O13 95°; hydrogen bond N6-H···O10 2.01 Å, 1.62
- 5: C4-C5-N6-C7 -4°; C5-N6-C7-O8 1°; N6-C7-C9-O10 6°; C7-C9-O10-C11 174°; C7-C9-C12-O13 92°; hydrogen bond N6-H···O10 1.99 Å, 1.67